Geometry, computed (gas phase, Å, at the energy minimum)

**C#C[C@@H]1C[C@@H](/C=N/c2[nH]ccc2OC)[C@H](C(N)=O)S1, C13H15N3O2S**

34
C#C[C@@H]1C[C@@H](/C=N/c2[nH]ccc2OC)[C@H](C(N)=O)S1 C13H15N3O2S
C 0.7462 2.3834 4.5310
C 0.4980 1.8449 3.4811
C 0.2163 1.2063 2.2043
C 1.0110 1.8124 1.0382
C 0.2065 1.5868 -0.2317
C 0.1909 0.1586 -0.6920
N 0.9152 -0.7281 -0.1205
C 0.8993 -2.0368 -0.5510
N 1.6947 -2.9442 0.1102
C 1.5584 -4.1804 -0.4300
C 0.6547 -4.0993 -1.4718
C 0.2414 -2.7478 -1.5466
O -0.6368 -2.1678 -2.4059
C -1.2166 -3.0609 -3.3399
C -1.2207 2.0531 0.1051
C -1.3169 3.5742 -0.0386
N -1.6064 4.2806 1.0716
O -1.1182 4.0789 -1.1293
S -1.5649 1.3663 1.7506
H 0.9650 2.8515 5.4583
H 0.4230 0.1402 2.2690
H 1.1329 2.8825 1.2064
H 1.9935 1.3488 0.9837
H 0.5698 2.2120 -1.0520
H -0.4627 -0.0766 -1.5313
H 2.2857 -2.6865 0.8779
H 2.1010 -5.0254 -0.0481
H 0.3389 -4.9188 -2.0916
H -1.7778 -3.8450 -2.8291
H -0.4503 -3.5156 -3.9697
H -1.8892 -2.4701 -3.9522
H -1.9404 1.6338 -0.5982
H -1.6755 5.2783 0.9971
H -1.7660 3.8105 1.9450

Rotational constants (GHz): 0.582, 0.194, 0.160

**C#C[C@@H]1C[C@@H](/C=N\c2[nH]ccc2OC)[C@H](C(N)=O)S1, C13H15N3O2S**

34
C#C[C@@H]1C[C@@H](/C=N\c2[nH]ccc2OC)[C@H](C(N)=O)S1 C13H15N3O2S
C -2.6883 -0.4241 2.0091
C -1.9595 -1.3420 1.7245
C -1.0760 -2.4471 1.3657
C 0.3708 -2.0026 1.1489
C 0.4045 -1.3217 -0.2152
C 1.7996 -1.0592 -0.7011
N 2.3541 0.0539 -0.9848
C 1.7167 1.2667 -0.7700
N 1.9359 2.2802 -1.6709
C 1.3436 3.4289 -1.2507
C 0.7617 3.1887 -0.0245
C 1.0012 1.8234 0.2787
O 0.6785 1.1310 1.4067
C 0.0604 1.9087 2.4129
C -0.3222 -2.2666 -1.2027
C -0.8721 -1.4374 -2.3564
N -2.1436 -1.0012 -2.2323
O -0.1430 -1.1466 -3.2865
S -1.5543 -3.2021 -0.2344
H -3.3362 0.3786 2.2611
H -1.1445 -3.2307 2.1184
H 0.7012 -1.3202 1.9291
H 1.0106 -2.8873 1.1441
H -0.1530 -0.3883 -0.1509
H 2.4008 -1.9489 -0.8850
H 2.4030 2.1328 -2.5460
H 1.3643 4.3225 -1.8468
H 0.2383 3.9115 0.5749
H -0.8873 2.3204 2.0601
H -0.1279 1.2391 3.2461
H 0.7129 2.7237 2.7311
H 0.3815 -2.9740 -1.6390
H -2.5115 -0.3960 -2.9420
H -2.7202 -1.3140 -1.4722

Rotational constants (GHz): 0.502, 0.297, 0.236